Bonds broken and formed, computed (gas phase, 298.15 K, bond dissociation enthalpies in kcal/mol, ±0.5 kcal/mol)

NNc1ccoc1 + chloromethane (CCl) → methane (C) + NNc1coc(Cl)c1
Broken: H-C in NNc1ccoc1 119.3, C-Cl in chloromethane (CCl) 83.6
Formed: H-C in methane (C) 104.7, C-Cl in NNc1coc(Cl)c1 100.9
ΔH = 202.9 - 205.6 = -2.7 kcal/mol